**Enthalpies of homolysis (computed, isolated molecules, 298.15 K, ±2 kJ/mol)**

O=Cc1nc2ccc(C(F)(F)F)cc2[nH]1

bond: radicals formed | enthalpy of homolysis (kJ/mol)
C-C: formyl radical, [CH]=O + FC(F)(F)c1ccc2n[c][nH]c2c1 | 432.6
C-C: O=Cc1nc2cc[c]cc2[nH]1 + F[C](F)F | 462.9
C-F: O=Cc1nc2ccc([C](F)F)cc2[nH]1 + fluorine atom, [F] | 494.2
C-H: O=[C]c1nc2ccc(C(F)(F)F)cc2[nH]1 + hydrogen atom, [H] | 397.1
C-H: O=Cc1nc2[c]cc(C(F)(F)F)cc2[nH]1 + hydrogen atom, [H] | 483.1
C-H: O=Cc1nc2c[c]c(C(F)(F)F)cc2[nH]1 + hydrogen atom, [H] | 479.7
C-H: O=Cc1nc2ccc(C(F)(F)F)[c]c2[nH]1 + hydrogen atom, [H] | 483.1
N-H: O=CC1=Nc2ccc(C(F)(F)F)cc2[N]1 + hydrogen atom, [H] | 446.9

O=Cc1nc2ccc(C3CC3)cc2[nH]1

C-C: formyl radical, [CH]=O + [c]1nc2ccc(C3CC3)cc2[nH]1 | 436.2
C-C: O=Cc1nc2cc[c]cc2[nH]1 + [CH]1CC1 | 473.2
C-H: O=[C]c1nc2ccc(C3CC3)cc2[nH]1 + hydrogen atom, [H] | 395.6
C-H: O=Cc1nc2[c]cc(C3CC3)cc2[nH]1 + hydrogen atom, [H] | 479.6
C-H: O=Cc1nc2c[c]c(C3CC3)cc2[nH]1 + hydrogen atom, [H] | 470.7
C-H: O=Cc1nc2ccc([C]3CC3)cc2[nH]1 + hydrogen atom, [H] | 403.3
C-H: O=Cc1nc2ccc(C3[CH]C3)cc2[nH]1 + hydrogen atom, [H] | 452.7
C-H: O=Cc1nc2ccc(C3CC3)[c]c2[nH]1 + hydrogen atom, [H] | 475.9
N-H: O=CC1=Nc2ccc(C3CC3)cc2[N]1 + hydrogen atom, [H] | 438.4